# Conformers, calculated (gas phase, atoms numbered as in the SMILES, hydrogens last, ±0.004 eV)

## COc1ccc(-c2cc(B(O)O)n[nH]2)cc1

conformer	shape	energy above the lowest (eV)
1	C1-O2-C3-C4 -180°; C5-C6-C7-C8 -149°; C8-C9-B10-O11 -180°; C9-B10-O11-H23 0°; C9-B10-O12-H24 180°	0.000
2	C1-O2-C3-C4 -1°; C5-C6-C7-C8 -151°; C8-C9-B10-O11 180°; C9-B10-O11-H23 0°; C9-B10-O12-H24 -180°	0.001
3	C1-O2-C3-C4 180°; C5-C6-C7-C8 -149°; C8-C9-B10-O11 -179°; C9-B10-O11-H23 0°; C9-B10-O12-H24 0°	0.109

## COc1ccc(-c2cc(C#N)[nH]n2)cc1

conformer	shape	energy above the lowest (eV)
1	C1-O2-C3-C4 0°; C5-C6-C7-C8 0°	0.000
2	C1-O2-C3-C4 -180°; C5-C6-C7-C8 0°	0.000

## COc1ccc(-c2cc(C3CCC3)n[nH]2)cc1

conformer	shape	energy above the lowest (eV)
1	C1-O2-C3-C4 -179°; C5-C6-C7-C8 31°; C8-C9-C10-C11 54°	0.000
2	C1-O2-C3-C4 179°; C5-C6-C7-C8 -149°; C8-C9-C10-C11 53°	0.000
3	C1-O2-C3-C4 0°; C5-C6-C7-C8 -30°; C8-C9-C10-C11 129°	0.006
4	C1-O2-C3-C4 -1°; C5-C6-C7-C8 148°; C8-C9-C10-C11 130°	0.006

## COc1ccc(-c2cc(OC(F)(F)F)[nH]n2)cc1

conformer	shape	energy above the lowest (eV)
1	C1-O2-C3-C4 -180°; C5-C6-C7-C8 -179°; C8-C9-O10-C11 -2°; C9-O10-C11-F12 61°	0.000
2	C1-O2-C3-C4 0°; C5-C6-C7-C8 -180°; C8-C9-O10-C11 1°; C9-O10-C11-F12 180°	0.001
3	C1-O2-C3-C4 0°; C5-C6-C7-C8 0°; C8-C9-O10-C11 -179°; C9-O10-C11-F12 60°	0.082
4	C1-O2-C3-C4 180°; C5-C6-C7-C8 0°; C8-C9-O10-C11 -180°; C9-O10-C11-F12 60°	0.083

## COc1ccc(-c2cc(S(C)(=O)=O)[nH]n2)cc1

conformer	shape	energy above the lowest (eV)
1	C1-O2-C3-C4 180°; C5-C6-C7-C8 -13°; C8-C9-S10-C11 -80°	0.000
2	C1-O2-C3-C4 0°; C5-C6-C7-C8 172°; C8-C9-S10-C11 78°	0.000
3	C1-O2-C3-C4 0°; C5-C6-C7-C8 13°; C8-C9-S10-C11 80°	0.000
4	C1-O2-C3-C4 -1°; C5-C6-C7-C8 -12°; C8-C9-S10-C11 78°	0.002

## CP(C)c1cc(-c2ccncc2)n[nH]1

conformer	shape	energy above the lowest (eV)
1	C1-P2-C4-C5 -52°; C5-C6-C7-C8 2°	0.000
2	C1-P2-C4-C5 154°; C5-C6-C7-C8 1°	0.051